# Enthalpies of isomers (calculated, gas phase, 298.15 K)

## C13H20Si (±0.2 kcal/mol)

isomer                          ΔH relative to the lowest isomer listed (kcal/mol)
C/C(=C\c1ccc(C)cc1)[Si](C)(C)C  0.0
C/C(=C/c1ccc(C)cc1)[Si](C)(C)C  1.3

## C14H24NO2PS (±0.8 kcal/mol)

isomer                                                       ΔH relative to the lowest isomer listed (kcal/mol)
CP(C)[C@@H]1CCC[C@@H]2C[C@H]3SNC[C@@]3(C(=O)O)[C@H]2C1       0.0
CC(C)[C@@H]1C[C@@H](N)[C@@H](P(C)C)[C@H](S)[C@@H]1C#CC(=O)O  32.3

## C9H10N2O2 (±0.2 kcal/mol)

isomer                           ΔH relative to the lowest isomer listed (kcal/mol)
C/N=C(\C)c1ccc([N+](=O)[O-])cc1  0.0
C/N=C(/C)c1ccc([N+](=O)[O-])cc1  1.7

## C6H8O5 (±0.2 kcal/mol)

isomer                         ΔH relative to the lowest isomer listed (kcal/mol)
COC(=O)[C@@H]1O[C@@H]1CC(=O)O  0.0
COC(=O)[C@@H]1O[C@H]1CC(=O)O   0.6

## C10H18FN7O3S (±0.3 kcal/mol)

isomer                                                                     ΔH relative to the lowest isomer listed (kcal/mol)
C[C@@H](c1ncsn1)[C@@H](F)N[C@@H]1C[C@@H]([N+](=O)[O-])[C@@H](NN)[C@@H]1NO  0.0
C[C@@H](c1ncsn1)[C@@H](F)N[C@H]1C[C@@H]([N+](=O)[O-])[C@@H](NN)[C@@H]1NO   0.6
C[C@@H](c1ncsn1)[C@@H](F)N[C@@H]1C[C@H]([N+](=O)[O-])[C@H](NN)[C@H]1NO     0.9
C[C@@H](c1ncsn1)[C@@H](F)N[C@H]1C[C@@H]([N+](=O)[O-])[C@H](NN)[C@@H]1NO    2.0

## C13H16ClN (±0.2 kcal/mol)

isomer                                ΔH relative to the lowest isomer listed (kcal/mol)
C=C[C@@H](Cl)C[C@@H](C=C)c1ccc(N)cc1  0.0
C=C[C@@H](Cl)C[C@H](C=C)c1ccc(N)cc1   0.3